**Computed effects of one substituent (isolated molecules, 298.15 K, from a machine-learned potential, ±0.6 kcal/mol)**

**Bond dissociation enthalpy**

| substituent | molecule | product | bond dissociation enthalpy (kcal/mol) |
| --- | --- | --- | --- |
| tert-butyl | CC(C)(C)CCCl | CC(C)(C)C[CH]Cl + [H] | 96.6 |
| H | CCCl | C[CH]Cl + [H] | 97.4 |
| 2-hydroxyethyl | OCCCCCl | OCCC[CH]Cl + [H] | 97.4 |
| nitro | O=[N+]([O-])CCCl | O=[N+]([O-])C[CH]Cl + [H] | 97.6 |
| cyclobutyl | ClCCC1CCC1 | Cl[CH]CC1CCC1 + [H] | 97.6 |
| azidocarbonyl | [N-]=[N+]=NC(=O)CCCl | [N-]=[N+]=NC(=O)C[CH]Cl + [H] | 97.9 |
| benzyl | ClCCCc1ccccc1 | Cl[CH]CCc1ccccc1 + [H] | 98.0 |
| 4-pyridyl | ClCCc1ccncc1 | Cl[CH]Cc1ccncc1 + [H] | 98.0 |
| carboxy | O=C(O)CCCl | O=C(O)C[CH]Cl + [H] | 98.1 |
| cyanomethyl | N#CCCCCl | N#CCC[CH]Cl + [H] | 98.2 |
| ethynyl | C#CCCCl | C#CC[CH]Cl + [H] | 98.6 |
| propynyl | CC#CCCCl | CC#CC[CH]Cl + [H] | 98.6 |

| substituent | molecule | product | bond dissociation enthalpy (kcal/mol) |
| --- | --- | --- | --- |
| aminomethyl | NCC(S)NC(=O)c1ccccc1 | NCC(S)NC(=O)c1c[c]ccc1 + [H] | 112.8 |
| dimethylamino | CN(C)C(S)NC(=O)c1ccccc1 | CN(C)C(S)NC(=O)c1c[c]ccc1 + [H] | 112.8 |
| cyclopropyl | O=C(NC(S)C1CC1)c1ccccc1 | O=C(NC(S)C1CC1)c1c[c]ccc1 + [H] | 112.9 |
| methyl | CC(S)NC(=O)c1ccccc1 | CC(S)NC(=O)c1c[c]ccc1 + [H] | 112.9 |
| ethynyl | C#CC(S)NC(=O)c1ccccc1 | C#CC(S)NC(=O)c1c[c]ccc1 + [H] | 112.9 |
| ethyl | CCC(S)NC(=O)c1ccccc1 | CCC(S)NC(=O)c1c[c]ccc1 + [H] | 113.0 |
| hydroxymethyl | O=C(NC(S)CO)c1ccccc1 | O=C(NC(S)CO)c1c[c]ccc1 + [H] | 113.0 |
| hydroxy | O=C(NC(O)S)c1ccccc1 | O=C(NC(O)S)c1c[c]ccc1 + [H] | 113.0 |
| methylsulfonyl | CS(=O)(=O)C(S)NC(=O)c1ccccc1 | CS(=O)(=O)C(S)NC(=O)c1c[c]ccc1 + [H] | 113.1 |
| chloro | O=C(NC(S)Cl)c1ccccc1 | O=C(NC(S)Cl)c1c[c]ccc1 + [H] | 113.1 |
| cyano | N#CC(S)NC(=O)c1ccccc1 | N#CC(S)NC(=O)c1c[c]ccc1 + [H] | 113.1 |
| carboxy | O=C(NC(S)C(=O)O)c1ccccc1 | O=C(NC(S)C(=O)O)c1c[c]ccc1 + [H] | 114.7 |

**Proton affinity**

| substituent | molecule | product | proton affinity (kcal/mol) |
| --- | --- | --- | --- |
| chloro | Clc1cccc(Cc2ccccc2)n1 | Clc1cccc(Cc2ccccc2)[nH+]1 | 225.3 |
| hydroxy | Oc1cccc(Cc2ccccc2)n1 | Oc1cccc(Cc2ccccc2)[nH+]1 | 227.2 |
| carboxy | O=C(O)c1cccc(Cc2ccccc2)n1 | O=C(O)c1cccc(Cc2ccccc2)[nH+]1 | 227.4 |
| mercapto | Sc1cccc(Cc2ccccc2)n1 | Sc1cccc(Cc2ccccc2)[nH+]1 | 229.0 |
| acetyl | CC(=O)c1cccc(Cc2ccccc2)n1 | CC(=O)c1cccc(Cc2ccccc2)[nH+]1 | 231.0 |
| amino | Nc1cccc(Cc2ccccc2)n1 | Nc1cccc(Cc2ccccc2)[nH+]1 | 234.6 |
| cyclopropyl | c1ccc(Cc2cccc(C3CC3)n2)cc1 | c1ccc(Cc2cccc(C3CC3)[nH+]2)cc1 | 235.8 |
| acetamido | CC(=O)Nc1cccc(Cc2ccccc2)n1 | CC(=O)Nc1cccc(Cc2ccccc2)[nH+]1 | 236.2 |
| ethyl | CCc1cccc(Cc2ccccc2)n1 | CCc1cccc(Cc2ccccc2)[nH+]1 | 236.4 |
| tert-butyl | CC(C)(C)c1cccc(Cc2ccccc2)n1 | CC(C)(C)c1cccc(Cc2ccccc2)[nH+]1 | 237.9 |
| dimethylamino | CN(C)c1cccc(Cc2ccccc2)n1 | CN(C)c1cccc(Cc2ccccc2)[nH+]1 | 240.4 |
| aminomethyl | NCc1cccc(Cc2ccccc2)n1 | NCc1cccc(Cc2ccccc2)[nH+]1 | 240.7 |